Computed reaction energies (gas phase, 298.15 K, machine-learned potential, ±0.6 kcal/mol)

| reaction | heat of reaction (kcal/mol) |
| --- | --- |
| CCC1CCC1C=NC + O (water) ⇌ CCC1CCC1C=O + CN (methylamine) | 4.7 |
| CCC1CCC1C=NO + O (water) ⇌ CCC1CCC1C=O + NO (hydroxylamine) | 13.4 |
| CCC1(Cl)CCC1C=O + Cl (hydrogen chloride) ⇌ CCC1CCC1C=O + ClCl (chlorine) | 32.1 |
| CCC1CCC1C(O)OC ⇌ CCC1CCC1C=O + CO (methanol) | 11.7 |
| CCC1CCC1C(O)C#N ⇌ CCC1CCC1C=O + C#N (hydrogen cyanide) | 13.6 |
| CCC1CCC1C(O)O ⇌ CCC1CCC1C=O + O (water) | 7.3 |
| CCC(CC)CC=O ⇌ CCC1CCC1C=O + [H][H] (hydrogen) | 31.5 |
| CCC1CCC1CO ⇌ CCC1CCC1C=O + [H][H] (hydrogen) | 16.4 |
| Nc1ncc(S)c(Cl)n1 + Cl (hydrogen chloride) ⇌ Nc1ncc(S)cn1 + ClCl (chlorine) | 30.3 |
| Nc1ncc(S)c([N+](=O)[O-])n1 + O (water) ⇌ Nc1ncc(S)cn1 + O[N+](=O)[O-] (nitric acid) | 25.4 |